**Conformers of CC(C)(C)CC(=O)C(=O)CCCO (calculated, isolated molecules, atoms numbered as in the SMILES, hydrogens last, from a machine-learned potential, ±0.4 kJ/mol)**

conformer  shape                                                                                                                        relative energy (kJ/mol)
1          C1-C2-C5-C6 -59°; C2-C5-C6-O7 -11°; C5-C6-C8-O9 16°; C6-C8-C10-C11 90°; C8-C10-C11-C12 -61°                                  0.0
2          C1-C2-C5-C6 65°; C2-C5-C6-O7 -11°; C5-C6-C8-O9 20°; C6-C8-C10-C11 57°; C8-C10-C11-C12 49°                                    2.2
3          C1-C2-C5-C6 -69°; C2-C5-C6-O7 70°; C5-C6-C8-O9 22°; C6-C8-C10-C11 59°; C8-C10-C11-C12 54°                                    2.6
4          C1-C2-C5-C6 179°; C2-C5-C6-O7 -1°; C5-C6-C8-O9 -17°; C6-C8-C10-C11 -161°; C8-C10-C11-C12 78°                                 3.6
5          C1-C2-C5-C6 -61°; C2-C5-C6-O7 -1°; C5-C6-C8-O9 8°; C6-C8-C10-C11 -90°; C8-C10-C11-C12 -51°; hydrogen bond O13-H···O9 2.21 Å  5.5